Enthalpies of homolysis of NCCNc1ccccc1, computed (isolated molecules, 298.15 K, from a machine-learned potential, ±0.5 kcal/mol)

bond  radicals formed          enthalpy of homolysis (kcal/mol)
C-H   NCCNc1cc[c]cc1 + [H]     113.6
C-H   NCCNc1[c]cccc1 + [H]     112.5
C-H   NCCNc1c[c]ccc1 + [H]     112.1
C-N   [NH]CCN + [c]1ccccc1     101.0
N-H   [NH]CCNc1ccccc1 + [H]    100.3
C-H   N[CH]CNc1ccccc1 + [H]    92.3
C-H   NC[CH]Nc1ccccc1 + [H]    90.0
N-H   NCC[N]c1ccccc1 + [H]     88.7
C-N   [NH2] + [CH2]CNc1ccccc1  87.8
C-C   [CH2]N + [CH2]Nc1ccccc1  75.4
C-N   [CH2]CN + [NH]c1ccccc1   75.2